**Electron affinities of radicals (computed, isolated molecules, 298.15 K, ±1.8 kJ/mol)**

radical: anion; electron affinity (kJ/mol)
COC([O])CC(F)F: COC([O-])CC(F)F; 272
[O]C1CNCCO1: [O-]C1CNCCO1; 233
OC1C[N]CCO1: OC1C[N-]CCO1; 135